# Electron affinities of radicals, computed (gas phase, 298.15 K, machine-learned potential, ±2 kJ/mol)

radical: anion; electron affinity (kJ/mol)
[CH2]C(=O)c1ccc(C(F)(F)F)nc1: [CH2-]C(=O)c1ccc(C(F)(F)F)nc1; 252.7